Calculated bond dissociation enthalpies (gas phase, 298.15 K, machine-learned potential, ±0.03 eV)

CC(=O)OCC(=O)CS:

bond: radicals formed | bond dissociation enthalpy (eV)
- C-S: [CH2]C(=O)COC(C)=O + [SH] (sulfanyl radical) | 2.957
- C-C: CC(=O)OC[C]=O + [CH2]S | 3.357
- C-O: CC([O])=O + [CH2]C(=O)CS | 3.513
- C-H: CC(=O)OCC(=O)[CH]S + [H] (hydrogen atom) | 3.540
- C-C: [CH2]OC(C)=O + O=[C]CS | 3.549
- S-H: CC(=O)OCC(=O)C[S] + [H] (hydrogen atom) | 3.779
- C-H: CC(=O)O[CH]C(=O)CS + [H] (hydrogen atom) | 3.866
- C-C: [CH3] (methyl radical) + O=[C]OCC(=O)CS | 4.172
- C-O: C[C]=O (acetyl radical) + [O]CC(=O)CS | 4.284
- C-H: [CH2]C(=O)OCC(=O)CS + [H] (hydrogen atom) | 4.287

N#Cn1nnnc1CCC1SCCCOC2c3cnccc3NC12:

- C-C: [CH2]c1nnnn1C#N + [CH2]C1SCCCOC2c3cnccc3NC12 | 3.541
- C-C: [CH2]Cc1nnnn1C#N + [CH]1SCCCOC2c3cnccc3NC12 | 3.561
- C-H: N#Cn1nnnc1CCC1SCCCOC2[C]1Nc1ccncc12 + [H] (hydrogen atom) | 3.610
- C-H: N#Cn1nnnc1CCC1SCCCO[C]2c3cnccc3NC21 + [H] (hydrogen atom) | 3.704
- N-H: N#Cn1nnnc1CCC1SCCCOC2c3cnccc3[N]C12 + [H] (hydrogen atom) | 3.801
- C-H: N#Cn1nnnc1CC[C]1SCCCOC2c3cnccc3NC12 + [H] (hydrogen atom) | 3.820
- C-H: N#Cn1nnnc1CCC1S[CH]CCOC2c3cnccc3NC12 + [H] (hydrogen atom) | 3.911
- C-H: N#Cn1nnnc1[CH]CC1SCCCOC2c3cnccc3NC12 + [H] (hydrogen atom) | 3.986
- C-H: N#Cn1nnnc1CCC1SC[CH]COC2c3cnccc3NC12 + [H] (hydrogen atom) | 4.130
- C-H: N#Cn1nnnc1C[CH]C1SCCCOC2c3cnccc3NC12 + [H] (hydrogen atom) | 4.132
- C-H: N#Cn1nnnc1CCC1SCC[CH]OC2c3cnccc3NC12 + [H] (hydrogen atom) | 4.146
- C-N: [C]#N + c1cc2c(cn1)C1OCCCSC(CCC3=NN=N[N]3)C1N2 | 4.527
- C-H: N#Cn1nnnc1CCC1SCCCOC2c3cn[c]cc3NC12 + [H] (hydrogen atom) | 4.644
- C-H: N#Cn1nnnc1CCC1SCCCOC2c3[c]nccc3NC12 + [H] (hydrogen atom) | 4.646
- C-H: N#Cn1nnnc1CCC1SCCCOC2c3cnc[c]c3NC12 + [H] (hydrogen atom) | 4.966
- C-C: N#Cn1[c]nnn1 + [CH2]CC1SCCCOC2c3cnccc3NC12 | 5.201

C=CSC(C=C)c1ccc([N+](=O)[O-])cc1:

- C-S: C=C[S] + C=C[CH]c1ccc([N+](=O)[O-])cc1 | 1.956
- C-N: C=CSC(C=C)c1cc[c]cc1 + O=[N+][O-] | 3.196
- C-H: C=CS[C](C=C)c1ccc([N+](=O)[O-])cc1 + [H] (hydrogen atom) | 3.343
- C-C: C=CS[CH]c1ccc([N+](=O)[O-])cc1 + [CH]=C (vinyl radical) | 3.568
- C-C: C=C[CH]SC=C + O=[N+]([O-])c1cc[c]cc1 | 3.676
- C-S: [CH]=C (vinyl radical) + C=CC([S])c1ccc([N+](=O)[O-])cc1 | 3.748
- C-H: C=[C]SC(C=C)c1ccc([N+](=O)[O-])cc1 + [H] (hydrogen atom) | 4.488
- C-H: C=[C]C(SC=C)c1ccc([N+](=O)[O-])cc1 + [H] (hydrogen atom) | 4.663
- C-H: [CH]=CSC(C=C)c1ccc([N+](=O)[O-])cc1 + [H] (hydrogen atom) | 4.813
- C-H: [CH]=CC(SC=C)c1ccc([N+](=O)[O-])cc1 + [H] (hydrogen atom) | 4.841
- C-H: C=CSC(C=C)c1[c]cc([N+](=O)[O-])cc1 + [H] (hydrogen atom) | 4.927
- C-H: C=CSC(C=C)c1c[c]c([N+](=O)[O-])cc1 + [H] (hydrogen atom) | 5.011